Computed proton affinities (isolated molecules, 298.15 K, machine-learned potential, ±0.5 kcal/mol)

Cc1ccc(CCC#N)cc1:

| ion formed | atom | proton affinity (kcal/mol) |
| --- | --- | --- |
| Cc1ccc(CCC#[NH+])cc1 | N | 194.5 |

CC(=O)c1cc(S)no1:

| ion formed | atom | proton affinity (kcal/mol) |
| --- | --- | --- |
| CC(=O)c1cc(S)[nH+]o1 | N | 201.1 |
| CC(=O)c1cc([SH2+])no1 | S | 172.8 |